## Calculated electron affinities of radicals (gas phase, 298.15 K, ±0.5 kcal/mol)

radical,anion,electron affinity (kcal/mol)
CN1CC([N+](=O)[O-])[CH]C1=O,CN1CC([N+](=O)[O-])[CH-]C1=O,55.7